## Computed tautomeric equilibria (gas phase, 298.15 K, from a machine-learned potential, ±2 kJ/mol)

tautomer A                          tautomer B                        ΔH (A to B) (kJ/mol)  ΔG (A to B) (kJ/mol)
OC1=CC(S)CN1c1ccccc1                O=C1CC(S)CN1c1ccccc1              -109.1                -108.4
O=[N+]([O-])C1C=C(O)NC1             O=C1CC([N+](=O)[O-])CN1           -91.4                 -92.4
[O-][N+](O)=C1C=C(O)NC1             O=C1CC([N+](=O)[O-])CN1           -117.3                -117.3
O=[N+]([O-])C1CN=C(O)C1             O=C1CC([N+](=O)[O-])CN1           -39.5                 -40.5
[O-][N+](O)=C1CN=C(O)C1             O=C1CC([N+](=O)[O-])CN1           -83.6                 -83.9
O=[N+]([O-])C1C=C(O)N(Br)C1         O=C1CC([N+](=O)[O-])CN1Br         -79.4                 -79.4
O=C1CC(=[N+]([O-])O)CN1Br           O=C1CC([N+](=O)[O-])CN1Br         -42.2                 -38.3
[O-][N+](O)=C1C=C(O)N(Br)C1         O=C1CC([N+](=O)[O-])CN1Br         -106.3                -104.4
[O-][N+](O)=C1C=C(O)N(CO)C1         O=C1CC([N+](=O)[O-])CN1CO         -125.5                -126.8
O=[N+]([O-])C1C=C(O)N(CO)C1         O=C1CC([N+](=O)[O-])CN1CO         -98.7                 -101.7
O=C1CC(=[N+]([O-])O)CN1CO           O=C1CC([N+](=O)[O-])CN1CO         -43.2                 -41.5
[O-][N+](O)=C1C=C(O)N(Cc2ccccc2)C1  O=C1CC([N+](=O)[O-])CN1Cc1ccccc1  -131.0                -129.8
O=[N+]([O-])C1C=C(O)N(Cc2ccccc2)C1  O=C1CC([N+](=O)[O-])CN1Cc1ccccc1  -105.2                -104.1
O=C1CC(=[N+]([O-])O)CN1Cc1ccccc1    O=C1CC([N+](=O)[O-])CN1Cc1ccccc1  -43.2                 -41.4
[O-][N+](O)=C1C=C(O)N(F)C1          O=C1CC([N+](=O)[O-])CN1F          -83.6                 -81.1
O=[N+]([O-])C1C=C(O)N(F)C1          O=C1CC([N+](=O)[O-])CN1F          -56.3                 -55.0
O=C1CC(=[N+]([O-])O)CN1F            O=C1CC([N+](=O)[O-])CN1F          -43.8                 -42.2
OC1=CC(c2ccccc2)CN1                 O=C1CC(c2ccccc2)CN1               -107.5                -107.6
OC1=NCC(c2ccccc2)C1                 O=C1CC(c2ccccc2)CN1               -47.7                 -48.3
OC1=CC(c2ccccc2)CN1Br               O=C1CC(c2ccccc2)CN1Br             -90.6                 -90.9
OC1=CC(c2ccccc2)CN1C(F)(F)F         O=C1CC(c2ccccc2)CN1C(F)(F)F       -92.8                 -93.2
OCN1CC(c2ccccc2)C=C1O               O=C1CC(c2ccccc2)CN1CO             -111.6                -113.9
OC1=CC(c2ccccc2)CN1F                O=C1CC(c2ccccc2)CN1F              -65.8                 -65.5
OC1=CC(c2ccccc2)CN1O                O=C1CC(c2ccccc2)CN1O              -87.9                 -88.4